Distorted molecules: calculated positions (Å) and forces (eV/Å, ±0.009); atoms in the order of the SMILES, hydrogens last

## CC(=O)CCOC(=O)/C=C\c1ccc(C#N)cc1

Energy above the relaxed shape: 1.615 eV

atom x y z Fx Fy Fz
C1 -2.172 1.607 1.247 -0.738 -0.527 -0.700
C2 -2.161 0.848 -0.062 -1.051 -1.952 3.128
O3 -1.823 1.300 -1.088 0.964 1.513 -2.894
C4 -2.628 -0.602 0.062 3.020 -1.302 1.713
C5 -2.045 -1.467 -1.081 -3.902 -0.676 -0.437
O6 -0.716 -1.644 -0.886 2.711 0.042 -0.006
C7 -0.072 -2.311 -1.883 -0.356 1.073 1.243
O8 -0.647 -2.817 -2.792 -0.604 -0.532 -1.059
C9 1.362 -2.403 -1.704 3.591 -2.430 0.414
C10 2.275 -1.756 -0.902 -3.354 1.410 -1.476
C11 2.008 -0.469 -0.235 1.496 -1.294 2.344
C12 1.253 0.554 -0.664 -1.586 -0.896 -5.128
C13 1.036 1.736 -0.044 -0.184 1.782 0.333
C14 1.650 1.958 1.129 1.601 -1.925 3.397
C15 1.426 3.142 1.933 0.360 -0.841 -1.046
N16 1.250 4.132 2.496 -0.128 0.467 0.465
C17 2.440 0.815 1.722 -0.974 5.607 1.564
C18 2.633 -0.290 1.051 -0.297 -2.080 -1.896
H19 -3.162 1.444 1.687 0.325 -0.116 0.320
H20 -1.370 1.248 1.897 -0.205 0.251 -0.022
H21 -2.121 2.631 0.968 0.494 0.973 0.278
H22 -2.235 -0.986 1.138 -0.851 0.649 -2.457
H23 -3.679 -0.654 0.114 -1.324 -0.033 -0.116
H24 -2.292 -0.986 -2.055 0.451 -0.146 0.593
H25 -2.524 -2.494 -1.154 0.185 1.189 0.335
H26 1.783 -3.369 -2.198 -0.907 1.884 0.673
H27 3.284 -2.018 -0.839 1.222 -1.000 -0.096
H28 0.829 0.489 -1.726 0.449 -0.129 1.664
H29 0.455 2.526 -0.475 -0.326 0.004 -0.369
H30 2.925 1.031 2.693 -0.431 -0.363 -0.656
H31 3.205 -1.055 1.526 0.352 -0.603 -0.105

## C=CO[C@@H](/C=C/c1ccncc1)c1ccncc1

Energy above the relaxed shape: 3.817 eV

atom x y z Fx Fy Fz
C1 -2.761 -3.193 -0.592 0.026 0.021 -0.053
C2 -2.441 -2.346 -1.570 -0.129 -0.087 0.037
O3 -1.487 -1.376 -1.564 -0.356 0.330 0.751
C4 -0.662 -1.293 -0.406 4.110 -3.217 -3.847
C5 0.544 -0.505 -0.831 0.234 -0.055 -0.334
C6 1.037 0.557 -0.189 -0.033 0.014 0.035
C7 2.226 1.314 -0.599 -0.025 0.025 0.005
C8 3.136 0.869 -1.559 -0.008 -0.031 -0.019
C9 4.222 1.666 -1.885 0.001 -0.006 0.016
N10 4.471 2.857 -1.330 -0.007 0.015 0.002
C11 3.603 3.277 -0.408 0.012 0.027 0.008
C12 2.486 2.552 -0.012 -0.008 -0.005 -0.001
C13 -1.080 -0.971 0.823 -10.843 9.310 -2.304
C14 -2.416 0.223 0.603 1.876 -1.484 1.239
C15 -3.018 0.766 1.732 0.550 -0.559 -2.446
N16 -2.664 0.466 2.984 1.370 -1.170 1.540
C17 -1.674 -0.417 3.133 -1.904 1.645 0.451
C18 -1.014 -1.022 2.071 3.801 -3.430 4.800
H19 -3.541 -3.913 -0.782 0.021 0.001 0.006
H20 -2.299 -3.189 0.382 -0.030 -0.005 0.001
H21 -2.946 -2.357 -2.525 0.026 0.016 0.012
H22 -0.339 -2.308 -0.143 0.766 -0.845 -1.176
H23 1.009 -0.872 -1.738 -0.031 0.042 -0.005
H24 0.532 0.923 0.698 0.002 -0.012 0.007
H25 3.016 -0.090 -2.043 0.006 0.005 -0.001
H26 4.935 1.332 -2.626 0.011 -0.004 -0.014
H27 3.811 4.241 0.038 -0.007 -0.028 -0.006
H28 1.820 2.950 0.742 -0.002 0.003 0.003
H29 -2.748 0.500 -0.387 0.087 -0.123 -0.078
H30 -3.826 1.478 1.625 -0.024 0.020 -0.050
H31 -1.398 -0.655 4.153 0.055 -0.046 -0.157
H32 -0.222 -1.736 2.258 0.454 -0.363 1.580

## O=[N+]([O-])/C=C(/[SiH3])C1CC1

Energy above the relaxed shape: 0.153 eV

atom x y z Fx Fy Fz
O1 0.246 -1.965 -2.847 -0.006 -0.011 -0.017
N2 0.183 -1.871 -1.627 0.023 0.024 0.012
O3 -0.526 -2.548 -0.900 -0.014 -0.010 0.006
C4 1.049 -0.857 -1.027 0.004 -0.023 -0.049
C5 0.686 -0.105 0.014 -0.006 -0.035 0.030
Si6 1.923 1.154 0.639 0.943 -2.516 0.407
C7 -0.628 -0.224 0.712 0.004 0.022 -0.052
C8 -1.915 0.019 -0.020 0.025 0.010 0.022
C9 -1.437 1.011 1.006 0.005 0.007 -0.007
H10 1.969 -0.759 -1.583 -0.014 -0.002 0.018
H11 3.190 0.977 -0.094 0.030 -0.028 -0.003
H12 1.454 2.411 0.445 -0.993 2.628 -0.409
H13 2.126 0.936 2.082 0.017 -0.036 0.018
H14 -0.656 -1.002 1.462 0.002 -0.019 0.016
H15 -1.849 0.309 -1.058 0.003 0.002 -0.003
H16 -2.753 -0.613 0.224 -0.018 -0.013 0.001
H17 -1.068 1.958 0.638 0.003 -0.003 0.001
H18 -1.955 1.061 1.951 -0.007 0.004 0.008

## O=C(CCO)[C@@H](O)[SiH3]

Energy above the relaxed shape: 1.625 eV

atom x y z Fx Fy Fz
O1 0.366 -1.304 0.951 0.160 -4.473 2.162
C2 0.317 -0.278 0.418 1.545 4.867 -3.349
C3 -0.737 0.764 0.657 1.927 0.958 1.564
C4 -1.826 0.201 1.461 -1.437 -3.140 1.226
O5 -1.481 -0.238 2.802 1.603 -0.568 -0.523
C6 1.469 0.139 -0.616 -5.446 -10.951 -2.368
O7 2.444 -0.906 -0.601 0.670 1.065 -0.552
Si8 0.741 0.044 -2.443 0.058 1.597 2.183
H9 -1.049 1.133 -0.308 -0.217 0.544 -0.072
H10 -0.218 1.579 1.328 -0.881 -1.124 -1.589
H11 -2.611 0.880 1.633 -0.856 1.012 0.048
H12 -2.306 -0.715 1.000 0.581 1.050 -0.139
H13 -0.782 -0.959 2.742 -1.431 1.435 -0.221
H14 1.754 0.967 -0.360 3.717 8.973 2.622
H15 2.172 -1.607 -0.011 -0.503 -0.056 0.421
H16 -0.237 1.150 -2.600 -0.014 -0.134 -0.154
H17 0.131 -1.207 -2.661 -0.516 -1.175 -0.169
H18 1.885 0.288 -3.219 1.040 0.121 -1.091

## C=C/C(CCCO)=N/O

Energy above the relaxed shape: 2.368 eV

atom x y z Fx Fy Fz
C1 2.042 -1.861 -0.582 0.650 -1.222 0.344
C2 1.927 -0.535 -0.588 2.232 -0.886 -1.331
C3 0.739 0.195 -0.832 0.125 5.345 0.189
C4 -0.610 -0.377 -0.789 -0.883 -2.334 -2.668
C5 -1.049 -0.700 0.549 -2.498 -1.901 5.541
C6 -1.212 0.502 1.598 2.123 1.001 -5.284
O7 -2.242 1.437 1.173 4.381 1.381 -2.959
N8 1.012 1.536 -0.909 -1.657 -2.249 0.360
O9 -0.224 2.300 -0.916 0.542 -0.559 -0.172
H10 1.119 -2.436 -0.559 0.507 -0.479 -0.050
H11 3.082 -2.342 -0.580 -1.969 0.599 0.133
H12 2.903 -0.066 -0.707 -0.563 0.794 0.344
H13 -0.600 -1.370 -1.477 -0.129 2.191 1.543
H14 -1.491 0.192 -1.061 0.672 0.893 -1.416
H15 -0.324 -1.373 1.085 -0.819 0.149 -0.462
H16 -2.164 -1.171 0.591 2.724 0.650 -0.503
H17 -1.422 0.229 2.517 -1.602 -2.092 4.194
H18 -0.146 0.880 1.740 -1.224 0.626 -0.568
H19 -1.624 1.922 0.389 -2.888 -1.378 2.749
H20 0.050 3.225 -1.011 0.275 -0.529 0.016

## CC(C)(C)/N=C/C=C\c1ccco1

Energy above the relaxed shape: 10.486 eV

atom x y z Fx Fy Fz
C1 -2.007 -0.881 2.848 6.410 -3.472 -0.546
C2 -0.873 -0.014 2.333 6.023 -4.990 1.185
C3 -1.192 1.149 1.712 -2.676 6.916 -5.986
C4 0.201 0.290 3.617 -1.495 -0.674 -3.767
N5 0.053 -0.918 1.482 0.395 -2.548 -1.932
C6 0.348 -0.844 0.130 -6.493 9.739 7.985
C7 1.043 -1.654 -0.585 6.653 -5.677 -6.337
C8 1.570 -1.470 -1.983 -8.711 10.532 7.497
C9 1.135 -0.202 -2.958 4.254 -9.639 8.963
C10 1.573 -0.274 -4.199 -7.608 14.837 10.809
C11 0.748 0.894 -4.426 2.673 3.405 -9.850
C12 0.298 1.519 -3.373 -3.640 5.682 -0.602
O13 0.478 0.801 -2.317 1.751 -3.139 0.360
H14 -2.406 -0.375 3.626 -1.991 0.978 2.362
H15 -1.248 -1.881 3.198 -2.813 2.608 -0.567
H16 -2.541 -1.211 2.026 -1.772 -0.503 -1.114
H17 -1.864 1.180 0.727 0.474 -1.098 2.146
H18 -1.669 1.808 2.376 -1.243 0.851 1.046
H19 -0.523 1.924 1.222 0.961 -1.496 1.072
H20 0.622 -0.655 3.916 -0.200 -0.182 0.394
H21 0.982 0.905 3.168 -0.230 0.256 0.520
H22 -0.511 0.750 4.237 -0.013 0.847 1.655
H23 -0.015 0.278 -0.109 0.910 -2.737 -1.078
H24 1.448 -2.593 -0.013 -0.898 1.612 -1.263
H25 1.995 -2.180 -2.349 5.209 -7.985 -4.529
H26 1.769 -0.901 -4.737 4.398 -12.133 -10.101
H27 0.960 1.388 -5.515 -1.458 -0.706 2.697
H28 -0.311 2.455 -3.156 1.128 -1.283 -1.022

## NC(=O)[C@@H](C=O)c1ccccc1

Energy above the relaxed shape: 7.341 eV

atom x y z Fx Fy Fz
N1 1.689 -2.294 0.706 -0.982 0.274 1.846
C2 1.293 -1.257 1.473 -5.705 2.212 3.062
O3 0.555 -1.317 2.540 3.364 -0.752 -3.213
C4 1.127 0.232 0.833 -1.177 -12.928 -12.603
C5 2.249 0.443 -0.314 -5.063 8.931 3.957
O6 3.069 -0.150 -0.803 4.992 -6.318 -2.978
C7 -0.217 0.421 0.209 0.773 -4.155 -5.500
C8 -1.305 1.001 0.825 16.167 -2.093 9.897
C9 -2.221 1.402 0.240 -18.839 5.137 -11.587
C10 -2.637 0.952 -1.202 4.259 -0.226 4.149
C11 -1.695 0.199 -1.820 3.161 -3.466 -3.211
C12 -0.438 -0.155 -1.220 1.696 1.836 4.611
H13 2.415 -2.036 0.117 1.622 -0.083 -1.533
H14 1.676 -3.193 1.168 0.179 0.097 -0.198
H15 1.348 0.792 1.444 3.702 10.329 11.245
H16 2.384 1.636 -0.533 -1.153 -1.603 0.445
H17 -0.861 1.593 1.695 -1.535 -1.164 -0.073
H18 -3.086 1.980 0.666 1.294 -0.295 -0.103
H19 -3.565 1.020 -1.592 -2.820 0.903 -0.943
H20 -1.619 -0.384 -2.899 -1.521 1.976 2.394
H21 0.474 -0.779 -1.634 -2.418 1.387 0.335

## C[C@@H](O)/C=C\C(=O)CO

Energy above the relaxed shape: 3.519 eV

atom x y z Fx Fy Fz
C1 2.745 0.117 1.510 -4.445 14.529 -5.392
C2 1.551 0.230 0.411 1.268 -9.868 3.349
O3 2.004 -0.752 -0.645 1.428 1.602 2.973
C4 0.230 -0.492 1.039 8.926 2.475 1.325
C5 -0.896 -0.525 0.550 -8.367 -1.378 -2.847
C6 -1.282 -0.004 -0.819 -0.268 -0.018 3.332
O7 -0.548 0.370 -1.666 2.999 0.306 -1.847
C8 -2.689 0.200 -1.027 0.412 5.417 -2.136
O9 -2.927 0.811 -2.300 -0.572 -0.147 -0.292
H10 2.844 -0.715 1.750 1.922 -13.298 3.391
H11 3.540 0.614 0.996 0.951 -0.218 0.128
H12 2.457 0.727 2.366 0.069 0.059 0.049
H13 1.269 1.081 0.069 -1.035 5.682 -2.374
H14 1.394 -0.696 -1.329 -1.766 0.311 -1.893
H15 0.448 -0.871 1.982 0.096 -0.797 1.593
H16 -1.738 -1.028 1.159 1.166 0.831 -1.240
H17 -3.138 0.889 -0.308 0.330 -0.169 0.375
H18 -3.146 -0.657 -0.956 -2.842 -4.785 0.218
H19 -2.142 0.944 -2.871 -0.270 -0.534 1.290